**Conformers (calculated, isolated molecules, atoms numbered as in the SMILES, hydrogens last, from a machine-learned potential, ±0.4 kJ/mol)**

Nc1ccc(CCC2CCC2)cc1:

conformer: shape, ΔE (kJ/mol)
- 1: H14-N1-C2-C3 28°; C4-C5-C6-C7 -73°; C5-C6-C7-C8 -64°; C6-C7-C8-C9 -170°, 0.00
- 2: H14-N1-C2-C3 -156°; C4-C5-C6-C7 -90°; C5-C6-C7-C8 -180°; C6-C7-C8-C9 -172°, 1.36
- 3: H14-N1-C2-C3 155°; C4-C5-C6-C7 -109°; C5-C6-C7-C8 64°; C6-C7-C8-C9 179°, 1.73
- 4: H14-N1-C2-C3 156°; C4-C5-C6-C7 103°; C5-C6-C7-C8 -63°; C6-C7-C8-C9 -74°, 3.93
- 5: H14-N1-C2-C3 156°; C4-C5-C6-C7 -89°; C5-C6-C7-C8 -180°; C6-C7-C8-C9 174°, 4.68

C#CCC[C@H](Br)c1ccco1:

- 1: C2-C3-C4-C5 60°; C3-C4-C5-Br6 -176°; C4-C5-C7-C8 -131°, 0.00
- 2: C2-C3-C4-C5 -58°; C3-C4-C5-Br6 -63°; C4-C5-C7-C8 -134°, 0.59
- 3: C2-C3-C4-C5 60°; C3-C4-C5-Br6 -171°; C4-C5-C7-C8 25°, 4.00
- 4: C2-C3-C4-C5 178°; C3-C4-C5-Br6 -177°; C4-C5-C7-C8 -134°, 4.22
- 5: C2-C3-C4-C5 -178°; C3-C4-C5-Br6 -64°; C4-C5-C7-C8 -135°, 5.11

C[Si](C)(C)CSCC=O:

- 1: C1-Si2-C5-S6 60°; Si2-C5-S6-C7 180°; C5-S6-C7-C8 68°; S6-C7-C8-O9 -105°, 0.00
- 2: C1-Si2-C5-S6 -177°; Si2-C5-S6-C7 91°; C5-S6-C7-C8 69°; S6-C7-C8-O9 -105°, 3.60
- 3: C1-Si2-C5-S6 -60°; Si2-C5-S6-C7 -179°; C5-S6-C7-C8 -84°; S6-C7-C8-O9 -127°, 9.51
- 4: C1-Si2-C5-S6 59°; Si2-C5-S6-C7 179°; C5-S6-C7-C8 -66°; S6-C7-C8-O9 2°, 10.00
- 5: C1-Si2-C5-S6 -66°; Si2-C5-S6-C7 178°; C5-S6-C7-C8 -166°; S6-C7-C8-O9 -121°, 13.07

CP(C)/C=C/C=N\CN:

- 1: C1-P2-C4-C5 -180°; C4-C5-C6-N7 -178°; C6-N7-C8-N9 180°; N7-C8-N9-H21 59°, 0.00
- 2: C1-P2-C4-C5 123°; C4-C5-C6-N7 -177°; C6-N7-C8-N9 -75°; N7-C8-N9-H21 -168°, 2.64
- 3: C1-P2-C4-C5 -130°; C4-C5-C6-N7 180°; C6-N7-C8-N9 161°; N7-C8-N9-H21 51°, 5.87
- 4: C1-P2-C4-C5 130°; C4-C5-C6-N7 -178°; C6-N7-C8-N9 -74°; N7-C8-N9-H21 -55°, 6.14

CP(C)/C=C\C=N/CN:

- 1: C1-P2-C4-C5 176°; C4-C5-C6-N7 171°; C6-N7-C8-N9 -179°; N7-C8-N9-H21 -58°, 0.00
- 2: C1-P2-C4-C5 -74°; C4-C5-C6-N7 169°; C6-N7-C8-N9 -172°; N7-C8-N9-H21 60°, 0.07

CN(C)CC(=O)/C=C/CCc1ccccc1:

- 1: C1-N2-C4-C5 67°; N2-C4-C5-O6 -150°; C4-C5-C7-C8 -174°; C7-C8-C9-C10 -110°; C8-C9-C10-C11 62°, 0.00
- 2: C1-N2-C4-C5 -65°; N2-C4-C5-O6 119°; C4-C5-C7-C8 -6°; C7-C8-C9-C10 -119°; C8-C9-C10-C11 -63°, 1.81
- 3: C1-N2-C4-C5 -68°; N2-C4-C5-O6 136°; C4-C5-C7-C8 -176°; C7-C8-C9-C10 -107°; C8-C9-C10-C11 65°, 4.00
- 4: C1-N2-C4-C5 62°; N2-C4-C5-O6 -122°; C4-C5-C7-C8 -4°; C7-C8-C9-C10 -121°; C8-C9-C10-C11 60°, 6.59